Computed geometry (gas phase, Å, at the energy minimum)

23
C7H12BNO2
B 1.902 0.244 2.616
H -0.574 0.680 -1.973
C -0.091 -0.655 -0.406
H 1.220 1.595 -1.038
H 0.263 -1.054 2.026
O 3.097 0.171 1.971
C -1.473 -1.304 -2.365
H -0.994 -1.498 -3.328
C -0.668 -0.317 -1.565
N 0.746 0.135 0.382
C 0.556 -0.019 1.829
H -0.274 0.600 2.194
H -1.515 -2.258 -1.838
H 2.941 -0.034 1.042
O 1.859 0.506 3.948
H 1.526 2.046 0.642
H 2.737 0.595 4.325
C 0.837 1.525 -0.021
H -4.937 -0.072 -3.004
H -0.137 2.027 0.021
C -2.837 -0.834 -2.619
C -3.952 -0.425 -2.825
H -0.232 -1.655 -0.012
SMILES: C#CC/C=C/N(C)CB(O)O